**Computed reaction enthalpies from bond strengths (gas phase, 298.15 K, bond dissociation enthalpies in kcal/mol, ±0.7 kcal/mol)**

CC(=O)OC(O)(C#N)Cc1ccc(Cl)cc1 + hydrogen peroxide, OO -> peracetic acid, CC(=O)OO + N#CC(O)(O)Cc1ccc(Cl)cc1; broken O-C in CC(=O)OC(O)(C#N)Cc1ccc(Cl)cc1 80.8, O-O in hydrogen peroxide, OO 50.1; formed O-O in peracetic acid, CC(=O)OO 45.8, C-O in N#CC(O)(O)Cc1ccc(Cl)cc1 89.1; ΔH 130.9 - 134.9 = -4.0 kcal/mol